**Conformers (calculated, gas phase, atoms numbered as in the SMILES, hydrogens last, from a machine-learned potential, ±0.004 eV)**

C1CC[C@]23CCCC[C@@H]2CC[C@@H]3C1:

conformer: shape | ΔE (eV)
1: C5 on C4 axial; C9 on C4 equatorial; C11 on C12 axial; C3 on C4 axial; C12 on C4 equatorial; C10 on C9 equatorial | 0.000
2: differs in other angles | 0.204
3: differs in other angles | 0.253

C1CC[C@]23CCCC[C@@H]2NCC[C@@H]3C1:

1: C5 on C4 axial; C9 on C4 equatorial; C12 on C13 axial; C3 on C4 axial; C13 on C4 equatorial; N10 on C9 equatorial; C3 on C4 axial; C5 on C4 equatorial; C8 on C9 equatorial; C14 on C13 equatorial | 0.000
2: differs in other angles | 0.241

C1CC[C@]23CCCC[C@H]2NCN[C@H]3NC1:

conformer: shape; ΔE (eV)
1: differs in other angles; 0.000
2: differs in other angles; 0.077
3: differs in other angles; 0.108
4: differs in other angles; 0.161
5: differs in other angles; 0.185